Bond dissociation enthalpies of OCN1CCC(C2CC2)CC1, calculated (isolated molecules, 298.15 K, ±2 kJ/mol)

bond	radicals formed	bond dissociation enthalpy (kJ/mol)
C-N	[CH2]O + C1CC(C2CC2)CC[N]1	345
C-O	[OH] + [CH2]N1CCC(C2CC2)CC1	378
C-H	OCN1[CH]CC(C2CC2)CC1 + [H]	383
C-H	O[CH]N1CCC(C2CC2)CC1 + [H]	393
C-H	OCN1CC[C](C2CC2)CC1 + [H]	409
C-C	OCN1CC[CH]CC1 + [CH]1CC1	413
C-H	OCN1C[CH]C(C2CC2)CC1 + [H]	421
O-H	[O]CN1CCC(C2CC2)CC1 + [H]	438
C-H	OCN1CCC([C]2CC2)CC1 + [H]	446
C-H	OCN1CCC(C2[CH]C2)CC1 + [H]	455